Calculated forces (±0.009 eV/Å), one bond to hydrogen stretched or pressed. Atoms in the order of the SMILES, hydrogens last

molecule                     bond     relaxed length (Å)  length (Å)  force on H, away from its neighbour (eV/Å)  energy above the relaxed shape (eV)
COC[C@H]1C=C[C@@H](CCO)C=C1  C12–H28  1.084               1.301       -4.053                                      0.538